Tautomers (calculated, isolated molecules, 298.15 K, from a machine-learned potential, ±1.3 kJ/mol)

tautomer A,tautomer B,ΔH (A to B) (kJ/mol),ΔG (A to B) (kJ/mol),B at equilibrium (%)
N=C=[N+]([O-])O,N=C[N+](=O)[O-],-162.9,-159.9,>99
C#CCC=NC=CO,C#CCC=NCC=O,1.1,-2.8,76